**Electron affinities of radicals (calculated, isolated molecules, 298.15 K, ±0.5 kcal/mol)**

radical: anion; electron affinity (kcal/mol)
- [CH2]S(=O)CSCB(O)O: [CH2-]S(=O)CSCB(O)O; 55.2
- CS(=O)[CH]SCB(O)O: CS(=O)[CH-]SCB(O)O; 55.7
- CS(=O)CSCB([O])O: CS(=O)CSCB([O-])O; 77.3